**Calculated bond dissociation enthalpies (gas phase, 298.15 K, some bonds left out, from a machine-learned potential, ±0.02 eV)**

N#CCS(=O)(=O)NCO

| bond | radicals formed | bond dissociation enthalpy (eV) |
| --- | --- | --- |
| C-C | [C]#N + [CH2]S(=O)(=O)NCO | 5.096 |
| O-H | N#CCS(=O)(=O)NC[O] + hydrogen atom, [H] | 4.660 |
| N-H | N#CCS(=O)(=O)[N]CO + hydrogen atom, [H] | 4.624 |
| C-H | N#CCS(=O)(=O)N[CH]O + hydrogen atom, [H] | 4.234 |
| C-H | N#C[CH]S(=O)(=O)NCO + hydrogen atom, [H] | 4.192 |
| C-O | [CH2]NS(=O)(=O)CC#N + hydroxyl radical, [OH] | 4.141 |
| C-N | N#CCS([NH])(=O)=O + [CH2]O | 4.076 |
| N-S | N#CC[S](=O)=O + [NH]CO | 3.440 |
| C-S | [CH2]C#N + O=[S](=O)NCO | 2.798 |

CSCN(C)C(=O)CO

| bond | radicals formed | bond dissociation enthalpy (eV) |
| --- | --- | --- |
| O-H | CSCN(C)C(=O)C[O] + hydrogen atom, [H] | 4.759 |
| C-N | C[N]CSC + O=[C]CO | 4.115 |
| C-H | [CH2]SCN(C)C(=O)CO + hydrogen atom, [H] | 4.097 |
| C-H | [CH2]N(CSC)C(=O)CO + hydrogen atom, [H] | 4.074 |
| C-O | [CH2]C(=O)N(C)CSC + hydroxyl radical, [OH] | 4.044 |
| C-H | CS[CH]N(C)C(=O)CO + hydrogen atom, [H] | 4.004 |
| C-N | CSC[N]C(=O)CO + methyl radical, [CH3] | 3.912 |
| C-N | [CH2]SC + C[N]C(=O)CO | 3.689 |
| C-H | CSCN(C)C(=O)[CH]O + hydrogen atom, [H] | 3.681 |
| C-C | CSCN(C)[C]=O + [CH2]O | 3.675 |
| C-S | methyl radical, [CH3] + CN(C[S])C(=O)CO | 3.261 |
| C-S | C[S] + [CH2]N(C)C(=O)CO | 2.903 |

C=Cc1cc(SC)on1

| bond | radicals formed | bond dissociation enthalpy (eV) |
| --- | --- | --- |
| C-H | C=Cc1[c]c(SC)on1 + hydrogen atom, [H] | 5.266 |
| C-C | vinyl radical, [CH]=C + CSc1c[c]no1 | 5.260 |
| C-H | [CH]=Cc1cc(SC)on1 + hydrogen atom, [H] | 4.843 |
| C-H | C=[C]c1cc(SC)on1 + hydrogen atom, [H] | 4.697 |
| C-H | [CH2]Sc1cc(C=C)no1 + hydrogen atom, [H] | 4.142 |
| C-S | C=Cc1c[c]on1 + C[S] | 4.008 |
| C-S | C=Cc1cc([S])on1 + methyl radical, [CH3] | 2.863 |

ON=Cc1cnccn1

| bond | radicals formed | bond dissociation enthalpy (eV) |
| --- | --- | --- |
| C-H | ON=Cc1cn[c]cn1 + hydrogen atom, [H] | 4.692 |
| C-H | ON=Cc1[c]nccn1 + hydrogen atom, [H] | 4.688 |
| C-H | ON=Cc1cnc[c]n1 + hydrogen atom, [H] | 4.677 |
| C-C | [CH]=NO + [c]1cnccn1 | 4.662 |
| O-H | [O]N=Cc1cnccn1 + hydrogen atom, [H] | 3.625 |
| N-O | hydroxyl radical, [OH] + [N]=Cc1cnccn1 | 2.748 |

CSC(O)CCl

| bond | radicals formed | bond dissociation enthalpy (eV) |
| --- | --- | --- |
| O-H | CSC([O])CCl + hydrogen atom, [H] | 4.477 |
| C-H | CSC(O)[CH]Cl + hydrogen atom, [H] | 4.250 |
| C-H | [CH2]SC(O)CCl + hydrogen atom, [H] | 4.114 |
| C-H | CS[C](O)CCl + hydrogen atom, [H] | 3.945 |
| C-O | CS[CH]CCl + hydroxyl radical, [OH] | 3.823 |
| C-Cl | [CH2]C(O)SC + chlorine atom, [Cl] | 3.632 |
| C-C | CS[CH]O + [CH2]Cl | 3.581 |
| C-S | methyl radical, [CH3] + OC([S])CCl | 3.267 |
| C-S | C[S] + O[CH]CCl | 2.979 |

CCC=CC(=O)CCN

| bond | radicals formed | bond dissociation enthalpy (eV) |
| --- | --- | --- |
| C-H | CCC=[C]C(=O)CCN + hydrogen atom, [H] | 4.759 |
| C-H | CC[C]=CC(=O)CCN + hydrogen atom, [H] | 4.649 |
| C-H | [CH2]CC=CC(=O)CCN + hydrogen atom, [H] | 4.418 |
| C-C | ethyl radical, [CH2]C + [CH]=CC(=O)CCN | 4.376 |
| N-H | CCC=CC(=O)CC[NH] + hydrogen atom, [H] | 4.367 |
| C-C | [CH]=CCC + NCC[C]=O | 4.238 |
| C-H | CCC=CC(=O)[CH]CN + hydrogen atom, [H] | 4.034 |
| C-H | CCC=CC(=O)C[CH]N + hydrogen atom, [H] | 3.991 |
| C-N | [CH2]CC(=O)C=CCC + amino radical, [NH2] | 3.763 |
| C-C | CCC=C[C]=O + [CH2]CN | 3.678 |
| C-H | C[CH]C=CC(=O)CCN + hydrogen atom, [H] | 3.554 |
| C-C | [CH2]C(=O)C=CCC + [CH2]N | 3.384 |
| C-C | methyl radical, [CH3] + [CH2]C=CC(=O)CCN | 3.170 |